**Reaction thermochemistry (calculated, gas phase, 298.15 K, ±0.6 kcal/mol)**

| reaction | type | reaction enthalpy (kcal/mol) | Gibbs energy of reaction (kcal/mol) |
| --- | --- | --- | --- |
| CSc1ccc(Br)[nH]1 + ClCl → CSc1cc(Cl)c(Br)[nH]1 + Cl | chlorination of the aromatic ring | -26.6 | -26.2 |
| COCC=NCC(=O)O + C → CC(=O)O + CN=CCOC | exchange of groups with methane | 1.6 | -1.2 |